# Effects of one substituent (computed, isolated molecules, 298.15 K, machine-learned potential, ±2 kJ/mol)

## Bond dissociation enthalpy

substituent	molecule	product	bond dissociation enthalpy (kJ/mol)
phenyl	CC(=O)CC(=O)Cc1ccccc1	CC(=O)CC(=O)[CH]c1ccccc1 + [H]	350.8
methyl	CCC(=O)CC(C)=O	C[CH]C(=O)CC(C)=O + [H]	381.4
carbamoyl	CC(=O)CC(=O)CC(N)=O	CC(=O)CC(=O)[CH]C(N)=O + [H]	384.7
methoxycarbonyl	COC(=O)CC(=O)CC(C)=O	COC(=O)[CH]C(=O)CC(C)=O + [H]	385.2
carboxy	CC(=O)CC(=O)CC(=O)O	CC(=O)CC(=O)[CH]C(=O)O + [H]	386.4

substituent	molecule	product	bond dissociation enthalpy (kJ/mol)
phenyl	O=C(O)COc1cccc(-c2ccccc2)c1	O=C(O)COc1cc[c]c(-c2ccccc2)c1 + [H]	475.7
H	O=C(O)COc1ccccc1	O=C(O)COc1cc[c]cc1 + [H]	475.9
methylthio	CSc1cccc(OCC(=O)O)c1	CSc1[c]ccc(OCC(=O)O)c1 + [H]	478.5
carboxy	O=C(O)COc1cccc(C(=O)O)c1	O=C(O)COc1cc[c]c(C(=O)O)c1 + [H]	480.6
trifluoromethyl	O=C(O)COc1cccc(C(F)(F)F)c1	O=C(O)COc1cc[c]c(C(F)(F)F)c1 + [H]	481.9

## Hydrogenation of the C=O bond with [H][H]

substituent	molecule	product	reaction enthalpy (kJ/mol)
methoxymethyl	COCCC(=O)C[SiH3]	COCCC(O)C[SiH3]	-58.4
4-methylphenyl	Cc1ccc(CC(=O)C[SiH3])cc1	Cc1ccc(CC(O)C[SiH3])cc1	-56.5
4-methoxyphenyl	COc1ccc(CC(=O)C[SiH3])cc1	COc1ccc(CC(O)C[SiH3])cc1	-56.2
H	CC(=O)C[SiH3]	CC(O)C[SiH3]	-50.4
hydroxymethyl	O=C(C[SiH3])CCO	OCCC(O)C[SiH3]	-45.1